# Conformers (calculated, isolated molecules, atoms numbered as in the SMILES, hydrogens last, from a machine-learned potential, ±0.4 kJ/mol)

## C#CC/C=N/OC(=O)CO

conformer: shape | energy above the lowest (kJ/mol)
- 1: C2-C3-C4-N5 -123°; C4-N5-O6-C7 -177°; N5-O6-C7-O8 -180°; O6-C7-C9-O10 -180°; C7-C9-O10-H17 -1°; hydrogen bond O10-H···O8 2.05 Å | 0.00
- 2: C2-C3-C4-N5 126°; C4-N5-O6-C7 180°; N5-O6-C7-O8 1°; O6-C7-C9-O10 -179°; C7-C9-O10-H17 -2°; hydrogen bond O10-H···O8 2.09 Å | 2.16

17
C#CC/C=N/OC(=O)CO conformer 1, 0.00 kJ/mol
C 1.001 4.102 -0.581
C 0.773 3.187 0.166
C 0.513 2.050 1.049
C 1.002 0.773 0.437
N 0.174 -0.177 0.279
O 0.844 -1.284 -0.301
C 0.007 -2.322 -0.553
O 0.465 -3.318 -1.040
C -1.458 -2.178 -0.216
O -2.135 -3.356 -0.552
H 1.195 4.915 -1.236
H -0.552 1.958 1.256
H 1.026 2.207 1.999
H 2.040 0.677 0.133
H -1.862 -1.323 -0.760
H -1.557 -1.959 0.848
H -1.477 -3.953 -0.928

17
C#CC/C=N/OC(=O)CO conformer 2, 2.16 kJ/mol
C -0.014 2.895 3.427
C -0.165 1.752 3.082
C -0.355 0.373 2.632
C -0.599 0.315 1.155
N 0.150 -0.438 0.457
O -0.259 -0.349 -0.901
C 0.492 -1.124 -1.720
O 1.397 -1.834 -1.393
C 0.023 -0.966 -3.147
O 0.778 -1.779 -3.999
H 0.129 3.899 3.742
H -1.212 -0.059 3.151
H 0.518 -0.233 2.867
H -1.394 0.909 0.712
H -1.035 -1.230 -3.196
H 0.116 0.087 -3.425
H 1.433 -2.219 -3.444

## C#CC/C=N\OC(=O)CO

- 1: C2-C3-C4-N5 -179°; C4-N5-O6-C7 180°; N5-O6-C7-O8 -180°; O6-C7-C9-O10 180°; C7-C9-O10-H17 0°; hydrogen bond O10-H···O8 2.05 Å | 0.00
- 2: C2-C3-C4-N5 176°; C4-N5-O6-C7 -175°; N5-O6-C7-O8 3°; O6-C7-C9-O10 -176°; C7-C9-O10-H17 -5°; hydrogen bond O10-H···O8 2.09 Å | 5.16
- 3: C2-C3-C4-N5 97°; C4-N5-O6-C7 -177°; N5-O6-C7-O8 0°; O6-C7-C9-O10 -178°; C7-C9-O10-H17 -2°; hydrogen bond O10-H···O8 2.09 Å | 9.77
- 4: C2-C3-C4-N5 95°; C4-N5-O6-C7 178°; N5-O6-C7-O8 -3°; O6-C7-C9-O10 180°; C7-C9-O10-H17 1°; hydrogen bond O10-H···O8 2.09 Å | 9.78

17
C#CC/C=N\OC(=O)CO conformer 1, 0.00 kJ/mol
C 2.786 2.791 -2.282
C 1.892 2.076 -1.909
C 0.823 1.207 -1.427
C 1.099 0.694 -0.042
N 0.348 -0.089 0.625
O -0.799 -0.408 -0.147
C -1.645 -1.249 0.508
O -2.650 -1.590 -0.049
C -1.280 -1.709 1.899
O -2.277 -2.560 2.389
H 3.567 3.424 -2.621
H -0.130 1.738 -1.424
H 0.688 0.358 -2.098
H 2.001 0.990 0.476
H -0.315 -2.215 1.862
H -1.159 -0.834 2.539
H -2.950 -2.624 1.700

17
C#CC/C=N\OC(=O)CO conformer 2, 5.16 kJ/mol
C 4.463 -0.694 -0.391
C 3.265 -0.621 -0.290
C 1.818 -0.495 -0.156
C 1.420 0.822 0.450
N 0.231 1.241 0.630
O -0.679 0.244 0.178
C -1.970 0.658 0.238
O -2.353 1.742 0.564
C -2.889 -0.469 -0.170
O -4.216 -0.030 -0.197
H 5.517 -0.769 -0.489
H 1.422 -1.304 0.460
H 1.337 -0.595 -1.130
H 2.183 1.515 0.779
H -2.584 -0.833 -1.153
H -2.757 -1.287 0.543
H -4.209 0.876 0.134

17
C#CC/C=N\OC(=O)CO conformer 3, 9.77 kJ/mol
C -2.539 2.385 1.091
C -1.703 2.215 0.241
C -0.665 2.002 -0.767
C 0.688 1.891 -0.120
N 1.326 0.832 0.186
O 0.567 -0.311 -0.177
C 1.173 -1.470 0.185
O 2.220 -1.576 0.752
C 0.323 -2.645 -0.235
O 0.920 -3.844 0.166
H -3.282 2.528 1.835
H -0.652 2.847 -1.456
H -0.882 1.102 -1.336
H 1.216 2.796 0.153
H -0.667 -2.534 0.213
H 0.204 -2.611 -1.321
H 1.754 -3.605 0.588

17
C#CC/C=N\OC(=O)CO conformer 4, 9.78 kJ/mol
C -0.297 2.087 -2.928
C -0.965 1.447 -2.157
C -1.767 0.644 -1.234
C -1.352 -0.801 -1.286
N -0.522 -1.402 -0.530
O 0.013 -0.489 0.416
C 0.882 -1.081 1.273
O 1.166 -2.242 1.307
C 1.461 -0.046 2.207
O 2.355 -0.643 3.101
H 0.295 2.656 -3.601
H -2.817 0.715 -1.515
H -1.657 1.025 -0.222
H -1.772 -1.443 -2.051
H 1.959 0.718 1.605
H 0.640 0.437 2.742
H 2.379 -1.581 2.874